Conformers of NS(=O)(=O)c1cc2cnsc2cc1NC(=O)Nc1ccnnc1 (computed, gas phase, atoms numbered as in the SMILES, hydrogens last, machine-learned potential, ±0.1 kcal/mol)

{"conformer": "1", "shape": "H24-N1-S2-O3 51°; N1-S2-C5-C6 -106°; C12-C13-N14-C15 15°; C13-N14-C15-O16 10°; N14-C15-N17-C18 -177°; hydrogen bond N14-H···O3 1.88 Å", "energy_above_the_lowest_kcal_per_mol": 0.00}
{"conformer": "2", "shape": "H24-N1-S2-O3 -158°; N1-S2-C5-C6 -107°; C12-C13-N14-C15 13°; C13-N14-C15-O16 4°; N14-C15-N17-C18 180°; hydrogen bond N14-H···O3 1.89 Å", "energy_above_the_lowest_kcal_per_mol": 0.24}
{"conformer": "3", "shape": "H24-N1-S2-O3 98°; N1-S2-C5-C6 -108°; C12-C13-N14-C15 17°; C13-N14-C15-O16 5°; N14-C15-N17-C18 -179°; hydrogen bond N14-H···O4 1.90 Å", "energy_above_the_lowest_kcal_per_mol": 0.24}
{"conformer": "4", "shape": "H24-N1-S2-O3 159°; N1-S2-C5-C6 107°; C12-C13-N14-C15 -15°; C13-N14-C15-O16 -7°; N14-C15-N17-C18 -179°; hydrogen bond N14-H···O3 1.89 Å", "energy_above_the_lowest_kcal_per_mol": 1.65}
{"conformer": "5", "shape": "H24-N1-S2-O3 -9°; N1-S2-C5-C6 23°; C12-C13-N14-C15 16°; C13-N14-C15-O16 -2°; N14-C15-N17-C18 178°; hydrogen bond N14-H···O3 1.90 Å", "energy_above_the_lowest_kcal_per_mol": 1.93}